# Calculated conformers (isolated molecules, atoms numbered as in the SMILES, hydrogens last, ±0.4 kJ/mol)

## Oc1cc(-c2ccc(F)cc2)n[nH]1

conformer  shape                                 ΔE (kJ/mol)
1          H14-O1-C2-C3 1°; C3-C4-C5-C6 180°     0.00
2          H14-O1-C2-C3 180°; C3-C4-C5-C6 -180°  11.48

## O=S(=O)(NCO)c1nc(CCO)ns1

conformer  shape                                                                                                                           ΔE (kJ/mol)
1          O1-S2-N4-C5 -42°; S2-N4-C5-O6 -90°; N4-C5-O6-H18 62°; O1-S2-C7-N8 65°; N8-C9-C10-C11 29°; hydrogen bond O6-H···N8 1.92 Å        0.00
2          O1-S2-N4-C5 40°; S2-N4-C5-O6 92°; N4-C5-O6-H18 -64°; O1-S2-C7-N8 -70°; N8-C9-C10-C11 66°; hydrogen bond O6-H···N8 2.00 Å        6.10
3          O1-S2-N4-C5 -13°; S2-N4-C5-O6 74°; N4-C5-O6-H18 -70°; O1-S2-C7-N8 52°; N8-C9-C10-C11 37°; hydrogen bond O12-H···N8 2.10 Å       9.53
4          O1-S2-N4-C5 149°; S2-N4-C5-O6 -75°; N4-C5-O6-H18 68°; O1-S2-C7-N8 53°; N8-C9-C10-C11 -173°; hydrogen bond O12-H···N13 2.20 Å    10.72
5          O1-S2-N4-C5 -148°; S2-N4-C5-O6 75°; N4-C5-O6-H18 -69°; O1-S2-C7-N8 -53°; N8-C9-C10-C11 -174°; hydrogen bond O12-H···N13 2.22 Å  11.32